Enthalpies of homolysis (calculated, gas phase, 298.15 K, ±0.03 eV):

CCC1CNCN1

| bond | radicals formed | enthalpy of homolysis (eV) |
| --- | --- | --- |
| C-C | [CH3] (methyl radical) + [CH2]C1CNCN1 | 3.923 |
| C-C | [CH2]C (ethyl radical) + [CH]1CNCN1 | 3.600 |
| C-H | [CH2]CC1CNCN1 + [H] (hydrogen atom) | 4.397 |
| C-H | C[CH]C1CNCN1 + [H] (hydrogen atom) | 4.315 |
| C-H | CC[C]1CNCN1 + [H] (hydrogen atom) | 3.994 |
| C-H | CCC1[CH]NCN1 + [H] (hydrogen atom) | 4.007 |
| N-H | CCC1C[N]CN1 + [H] (hydrogen atom) | 3.990 |
| C-H | CCC1CN[CH]N1 + [H] (hydrogen atom) | 3.944 |
| N-H | CCC1CNC[N]1 + [H] (hydrogen atom) | 4.001 |

Fc1ccc2cnc(CC3(Cl)CCCCC3)cc2c1

| bond | radicals formed | enthalpy of homolysis (eV) |
| --- | --- | --- |
| C-F | [F] (fluorine atom) + ClC1(Cc2cc3c[c]ccc3cn2)CCCCC1 | 5.488 |
| C-C | Fc1ccc2cn[c]cc2c1 + [CH2]C1(Cl)CCCCC1 | 4.387 |
| C-C | [CH2]c1cc2cc(F)ccc2cn1 + Cl[C]1CCCCC1 | 3.301 |
| C-Cl | Fc1ccc2cnc(C[C]3CCCCC3)cc2c1 + [Cl] (chlorine atom) | 3.718 |
| C-H | Fc1[c]cc2cnc(CC3(Cl)CCCCC3)cc2c1 + [H] (hydrogen atom) | 5.002 |
| C-H | Fc1c[c]c2cnc(CC3(Cl)CCCCC3)cc2c1 + [H] (hydrogen atom) | 4.933 |
| C-H | Fc1ccc2[c]nc(CC3(Cl)CCCCC3)cc2c1 + [H] (hydrogen atom) | 4.592 |
| C-H | Fc1ccc2cnc([CH]C3(Cl)CCCCC3)cc2c1 + [H] (hydrogen atom) | 3.905 |
| C-H | Fc1ccc2cnc(CC3(Cl)[CH]CCCC3)cc2c1 + [H] (hydrogen atom) | 4.252 |
| C-H | Fc1ccc2cnc(CC3(Cl)C[CH]CCC3)cc2c1 + [H] (hydrogen atom) | 4.312 |
| C-H | Fc1ccc2cnc(CC3(Cl)CC[CH]CC3)cc2c1 + [H] (hydrogen atom) | 4.296 |
| C-H | Fc1ccc2cnc(CC3(Cl)CCCCC3)[c]c2c1 + [H] (hydrogen atom) | 4.934 |
| C-H | Fc1[c]c2cc(CC3(Cl)CCCCC3)ncc2cc1 + [H] (hydrogen atom) | 5.042 |

CC(=O)Cc1cccc(CCl)c1

| bond | radicals formed | enthalpy of homolysis (eV) |
| --- | --- | --- |
| C-C | [CH3] (methyl radical) + O=[C]Cc1cccc(CCl)c1 | 3.683 |
| C-C | C[C]=O (acetyl radical) + [CH2]c1cccc(CCl)c1 | 3.092 |
| C-C | [CH2]C(C)=O + ClCc1c[c]ccc1 | 4.218 |
| C-C | CC(=O)Cc1c[c]ccc1 + [CH2]Cl | 4.375 |
| C-Cl | [CH2]c1cccc(CC(C)=O)c1 + [Cl] (chlorine atom) | 3.102 |
| C-H | [CH2]C(=O)Cc1cccc(CCl)c1 + [H] (hydrogen atom) | 4.178 |
| C-H | CC(=O)[CH]c1cccc(CCl)c1 + [H] (hydrogen atom) | 3.640 |
| C-H | CC(=O)Cc1[c]ccc(CCl)c1 + [H] (hydrogen atom) | 4.902 |
| C-H | CC(=O)Cc1c[c]cc(CCl)c1 + [H] (hydrogen atom) | 4.898 |
| C-H | CC(=O)Cc1cc[c]c(CCl)c1 + [H] (hydrogen atom) | 4.916 |
| C-H | CC(=O)Cc1cccc([CH]Cl)c1 + [H] (hydrogen atom) | 3.741 |
| C-H | CC(=O)Cc1[c]c(CCl)ccc1 + [H] (hydrogen atom) | 4.904 |

CC1CCC(CNc2cc(Br)cc(S(C)(=O)=O)c2)CC1

| bond | radicals formed | enthalpy of homolysis (eV) |
| --- | --- | --- |
| C-C | [CH3] (methyl radical) + CS(=O)(=O)c1cc(Br)cc(NCC2CC[CH]CC2)c1 | 3.884 |
| C-C | CC1CC[CH]CC1 + [CH2]Nc1cc(Br)cc(S(C)(=O)=O)c1 | 3.543 |
| C-N | [CH2]C1CCC(C)CC1 + CS(=O)(=O)c1cc([NH])cc(Br)c1 | 3.357 |
| C-N | CC1CCC(C[NH])CC1 + CS(=O)(=O)c1c[c]cc(Br)c1 | 4.472 |
| C-Br | CC1CCC(CNc2c[c]cc(S(C)(=O)=O)c2)CC1 + [Br] (bromine atom) | 3.550 |
| C-S | CC1CCC(CNc2c[c]cc(Br)c2)CC1 + C[S](=O)=O | 3.595 |
| C-S | CC1CCC(CNc2cc(Br)cc([S](=O)=O)c2)CC1 + [CH3] (methyl radical) | 3.120 |
| C-H | [CH2]C1CCC(CNc2cc(Br)cc(S(C)(=O)=O)c2)CC1 + [H] (hydrogen atom) | 4.419 |
| C-H | C[C]1CCC(CNc2cc(Br)cc(S(C)(=O)=O)c2)CC1 + [H] (hydrogen atom) | 4.221 |
| C-H | CC1[CH]CC(CNc2cc(Br)cc(S(C)(=O)=O)c2)CC1 + [H] (hydrogen atom) | 4.310 |
| C-H | CC1C[CH]C(CNc2cc(Br)cc(S(C)(=O)=O)c2)CC1 + [H] (hydrogen atom) | 4.299 |
| C-H | CC1CC[C](CNc2cc(Br)cc(S(C)(=O)=O)c2)CC1 + [H] (hydrogen atom) | 4.184 |
| C-H | CC1CCC([CH]Nc2cc(Br)cc(S(C)(=O)=O)c2)CC1 + [H] (hydrogen atom) | 3.984 |
| N-H | CC1CCC(C[N]c2cc(Br)cc(S(C)(=O)=O)c2)CC1 + [H] (hydrogen atom) | 3.934 |
| C-H | CC1CCC(CNc2[c]c(Br)cc(S(C)(=O)=O)c2)CC1 + [H] (hydrogen atom) | 4.934 |
| C-H | CC1CCC(CNc2cc(Br)[c]c(S(C)(=O)=O)c2)CC1 + [H] (hydrogen atom) | 5.060 |
| C-H | [CH2]S(=O)(=O)c1cc(Br)cc(NCC2CCC(C)CC2)c1 + [H] (hydrogen atom) | 4.524 |
| C-H | CC1CCC(CNc2[c]c(S(C)(=O)=O)cc(Br)c2)CC1 + [H] (hydrogen atom) | 5.008 |